## Reaction enthalpies from bond strengths (calculated, gas phase, 298.15 K, bond dissociation enthalpies in kcal/mol, ±0.5 kcal/mol)

N#CC=CC=CCl + hydrogen fluoride (F) → N#CC=CF + vinyl chloride (C=CCl)
Broken: C-C in N#CC=CC=CCl 120.8, F-H in hydrogen fluoride (F) 136.3
Formed: C-F in N#CC=CF 125.1, C-H in vinyl chloride (C=CCl) 112.2
ΔH = 257.1 - 237.3 = 19.8 kcal/mol

C=CC(C=O)C(F)F + methane (C) → propene (C=CC) + O=CCC(F)F
Broken: C-C in C=CC(C=O)C(F)F 93.3, C-H in methane (C) 104.7
Formed: C-C in propene (C=CC) 101.1, C-H in O=CCC(F)F 94.9
ΔH = 198.0 - 196.0 = 2.0 kcal/mol